## Bonds broken and formed (computed, gas phase, 298.15 K, bond dissociation enthalpies in kJ/mol, ±3 kJ/mol)

O=C1CC(c2ccc(F)cc2)C(=O)O1 + O (water) -> O=C1CC(O)C(=O)O1 + Fc1ccccc1 (fluorobenzene); broken C-C in O=C1CC(c2ccc(F)cc2)C(=O)O1 400.9, O-H in O (water) 496.4; formed C-O in O=C1CC(O)C(=O)O1 366.8, C-H in Fc1ccccc1 (fluorobenzene) 475.6; ΔH 897.3 - 842.4 = 54.9 kJ/mol

O=C1CC(c2ccccc2)C(=O)O1 + ClCl (chlorine) -> O=C1CC(c2ccc(Cl)cc2)C(=O)O1 + Cl (hydrogen chloride); broken C-H in O=C1CC(c2ccccc2)C(=O)O1 473.9, Cl-Cl in ClCl (chlorine) 242.0; formed C-Cl in O=C1CC(c2ccc(Cl)cc2)C(=O)O1 405.3, H-Cl in Cl (hydrogen chloride) 431.1; ΔH 715.9 - 836.4 = -120.5 kJ/mol

O=C1CC(c2ccco2)C(=O)O1 + BrBr (bromine) -> Brc1ccco1 (2-bromofuran) + O=C1CC(Br)C(=O)O1; broken C-C in O=C1CC(c2ccco2)C(=O)O1 436.5, Br-Br in BrBr (bromine) 192.5; formed C-Br in Brc1ccco1 (2-bromofuran) 359.6, C-Br in O=C1CC(Br)C(=O)O1 248.4; ΔH 629.0 - 608.0 = 21.0 kJ/mol